# Calculated conformers (isolated molecules, atoms numbered as in the SMILES, hydrogens last, ±0.4 kJ/mol)

## NC(=O)/C(=N\O)[C@H]1CCC[C@H](CCO)C1

{"conformer": "1", "shape": "H16-N1-C2-O3 -8°; N1-C2-C4-N5 -29°; C4-N5-O6-H18 -179°; C2-C4-C7-C8 165°; C10-C11-C12-C13 64°; C4 on C7 equatorial; C12 on C11 axial; hydrogen bond N1-H···O6 1.96 Å", "delta_e_kj_per_mol": 0.0}
{"conformer": "2", "shape": "H16-N1-C2-O3 -161°; N1-C2-C4-N5 -43°; C4-N5-O6-H18 -178°; C2-C4-C7-C8 -50°; C10-C11-C12-C13 177°; C4 on C7 equatorial; C12 on C11 axial; hydrogen bond N1-H···O6 2.06 Å", "delta_e_kj_per_mol": 5.4}
{"conformer": "3", "shape": "H16-N1-C2-O3 -161°; N1-C2-C4-N5 -42°; C4-N5-O6-H18 -178°; C2-C4-C7-C8 -51°; C10-C11-C12-C13 64°; C4 on C7 equatorial; C12 on C11 axial; hydrogen bond N1-H···O6 2.05 Å", "delta_e_kj_per_mol": 5.7}
{"conformer": "4", "shape": "H16-N1-C2-O3 10°; N1-C2-C4-N5 42°; C4-N5-O6-H18 179°; C2-C4-C7-C8 -74°; C10-C11-C12-C13 174°; C4 on C7 equatorial; C12 on C11 axial; hydrogen bond N1-H···O6 2.05 Å", "delta_e_kj_per_mol": 5.8}
{"conformer": "5", "shape": "H16-N1-C2-O3 -11°; N1-C2-C4-N5 -46°; C4-N5-O6-H18 -178°; C2-C4-C7-C8 -51°; C10-C11-C12-C13 61°; C4 on C7 equatorial; C12 on C11 axial; hydrogen bond N1-H···O6 2.09 Å", "delta_e_kj_per_mol": 7.6}

## NC(=O)/C(=N\O)[C@H]1CCC[C@@H](CCO)C1

{"conformer": "1", "shape": "H16-N1-C2-O3 -10°; N1-C2-C4-N5 -44°; C4-N5-O6-H18 -178°; C2-C4-C7-C8 -51°; C10-C11-C12-C13 -176°; C4 on C7 equatorial; C12 on C11 equatorial; hydrogen bond N1-H···O6 2.07 Å", "delta_e_kj_per_mol": 0.0}
{"conformer": "2", "shape": "H16-N1-C2-O3 -161°; N1-C2-C4-N5 -41°; C4-N5-O6-H18 -178°; C2-C4-C7-C8 -51°; C10-C11-C12-C13 -61°; C4 on C7 equatorial; C12 on C11 equatorial; hydrogen bond N1-H···O6 2.04 Å", "delta_e_kj_per_mol": 0.4}
{"conformer": "3", "shape": "H16-N1-C2-O3 10°; N1-C2-C4-N5 42°; C4-N5-O6-H18 179°; C2-C4-C7-C8 -75°; C10-C11-C12-C13 -176°; C4 on C7 equatorial; C12 on C11 equatorial; hydrogen bond N1-H···O6 2.04 Å", "delta_e_kj_per_mol": 0.8}
{"conformer": "4", "shape": "H16-N1-C2-O3 -160°; N1-C2-C4-N5 -43°; C4-N5-O6-H18 -179°; C2-C4-C7-C8 -51°; C10-C11-C12-C13 -64°; C4 on C7 equatorial; C12 on C11 equatorial; hydrogen bond N1-H···O6 2.06 Å", "delta_e_kj_per_mol": 2.7}
{"conformer": "5", "shape": "H16-N1-C2-O3 161°; N1-C2-C4-N5 42°; C4-N5-O6-H18 179°; C2-C4-C7-C8 -74°; C10-C11-C12-C13 -65°; C4 on C7 equatorial; C12 on C11 equatorial; hydrogen bond N1-H···O6 2.05 Å", "delta_e_kj_per_mol": 3.0}

## CO[C@H]1[C@H](/N=N/CSc2c[nH]nn2)SC[C@@]1(P(C)C)S(C)(=O)=O

{"conformer": "1", "shape": "C1-O2-C3-C4 96°; C3-C4-N5-N6 -139°; N5-N6-C7-S8 -115°; N6-C7-S8-C9 55°; C7-S8-C9-C10 -117°", "delta_e_kj_per_mol": 0.0}
{"conformer": "2", "shape": "C1-O2-C3-C4 85°; C3-C4-N5-N6 112°; N5-N6-C7-S8 115°; N6-C7-S8-C9 -55°; C7-S8-C9-C10 -65°; hydrogen bond N11-H···O23 2.25 Å", "delta_e_kj_per_mol": 3.7}
{"conformer": "3", "shape": "C1-O2-C3-C4 89°; C3-C4-N5-N6 -123°; N5-N6-C7-S8 -81°; N6-C7-S8-C9 -38°; C7-S8-C9-C10 -81°", "delta_e_kj_per_mol": 8.1}
{"conformer": "4", "shape": "C1-O2-C3-C4 146°; C3-C4-N5-N6 133°; N5-N6-C7-S8 1°; N6-C7-S8-C9 79°; C7-S8-C9-C10 98°", "delta_e_kj_per_mol": 12.0}
{"conformer": "5", "shape": "C1-O2-C3-C4 64°; C3-C4-N5-N6 139°; N5-N6-C7-S8 -106°; N6-C7-S8-C9 74°; C7-S8-C9-C10 -109°", "delta_e_kj_per_mol": 13.3}

## CO[C@H]1[C@@H](/N=N/CSc2c[nH]nn2)SC[C@@]1(P(C)C)S(C)(=O)=O

{"conformer": "1", "shape": "C1-O2-C3-C4 143°; C3-C4-N5-N6 -134°; N5-N6-C7-S8 0°; N6-C7-S8-C9 -81°; C7-S8-C9-C10 -176°", "delta_e_kj_per_mol": 0.0}
{"conformer": "2", "shape": "C1-O2-C3-C4 99°; C3-C4-N5-N6 -127°; N5-N6-C7-S8 -85°; N6-C7-S8-C9 -44°; C7-S8-C9-C10 -96°", "delta_e_kj_per_mol": 6.0}
{"conformer": "3", "shape": "C1-O2-C3-C4 81°; C3-C4-N5-N6 -151°; N5-N6-C7-S8 95°; N6-C7-S8-C9 -72°; C7-S8-C9-C10 -57°", "delta_e_kj_per_mol": 7.8}
{"conformer": "4", "shape": "C1-O2-C3-C4 144°; C3-C4-N5-N6 -118°; N5-N6-C7-S8 -97°; N6-C7-S8-C9 -164°; C7-S8-C9-C10 170°", "delta_e_kj_per_mol": 14.2}
{"conformer": "5", "shape": "C1-O2-C3-C4 77°; C3-C4-N5-N6 -130°; N5-N6-C7-S8 112°; N6-C7-S8-C9 74°; C7-S8-C9-C10 -128°", "delta_e_kj_per_mol": 15.7}